Reaction enthalpies from bond strengths (computed, isolated molecules, 298.15 K, bond dissociation enthalpies in kcal/mol, ±0.6 kcal/mol)

CS(=O)(=O)CCCCO[N+](=O)[O-] + ClCl (chlorine) -> O=[N+]([O-])OCCCCl + CS(=O)(=O)CCl: ΔH -16.3 kcal/mol
  broken: C-C in CS(=O)(=O)CCCCO[N+](=O)[O-] 93.4, Cl-Cl in ClCl (chlorine) 57.8
  formed: C-Cl in O=[N+]([O-])OCCCCl 85.1, C-Cl in CS(=O)(=O)CCl 82.4

NCc1ccc2cc(N)oc2c1 + N (ammonia) -> NCN + Nc1cc2ccccc2o1: ΔH 7.6 kcal/mol
  broken: C-C in NCc1ccc2cc(N)oc2c1 95.5, N-H in N (ammonia) 107.2
  formed: C-N in NCN 81.9, C-H in Nc1cc2ccccc2o1 113.2